## Calculated molecules in contact (gas phase, best geometry found, against the relaxed molecules far apart, machine-learned potential, ±0.1 kcal/mol)

| pair | energy gained on contact (kcal/mol) |
| --- | --- |
| Brc1cc[nH]n1 with CC(C)=O | 9.5 |
| CC(C)=O with Nc1ccccc1 | 6.9 |
| OC=O with [H][H] | 1.0 |
| BrC1C=C1 with C=C | 2.6 |
| NC[C@@H](Cl)CF with CBr | 3.0 |
| C=C(C)CCN with C#C | 3.2 |
| C/C=N/O with Br | 6.4 |
| CP(C)CP with N | 3.3 |